Computed tautomers (gas phase, 298.15 K, ±2 kJ/mol):

tautomer A: tautomer B, ΔH (A to B) (kJ/mol), ΔG (A to B) (kJ/mol), B at equilibrium (%)
CC(=O)NCOC(O)=C(N)N(C)C: CC(=O)NCOC(=O)C(N)N(C)C, -98.3, -95.4, >99
CC(=O)NCOC(O)C(=N)N(C)C: CC(=O)NCOC(=O)C(N)N(C)C, -43.4, -41.8, >99
C=C(O)NCOC(O)=C(N)N(C)C: CC(=O)NCOC(=O)C(N)N(C)C, -199.8, -203.3, >99
C=C(O)NCOC(O)C(=N)N(C)C: CC(=O)NCOC(=O)C(N)N(C)C, -140.8, -146.5, >99
C=C(O)NCOC(O)C(=N)O: CC(=O)NCOC(=O)C(N)O, -152.2, -156.9, >99
CC(O)=NCOC(O)C(N)=O: CC(=O)NCOC(=O)C(N)O, -41.8, -44.3, >99
CC(O)=NCOC(O)=C(N)O: CC(=O)NCOC(=O)C(N)O, -157.5, -164.9, >99
CC(=O)NCOC(O)C(N)=O: CC(=O)NCOC(=O)C(N)O, 21.2, 18.3, <1